Conformers (computed, isolated molecules, atoms numbered as in the SMILES, hydrogens last, ±0.004 eV)

**C=C(C)/C=C/OCC(=C)Cl**

conformer	shape	ΔE (eV)
1	C1-C2-C4-C5 -180°; C4-C5-O6-C7 0°; C5-O6-C7-C8 -180°; O6-C7-C8-C9 0°	0.000
2	C1-C2-C4-C5 -179°; C4-C5-O6-C7 7°; C5-O6-C7-C8 -82°; O6-C7-C8-C9 -4°	0.008
3	C1-C2-C4-C5 -180°; C4-C5-O6-C7 171°; C5-O6-C7-C8 -79°; O6-C7-C8-C9 -3°	0.030
4	C1-C2-C4-C5 -179°; C4-C5-O6-C7 0°; C5-O6-C7-C8 -178°; O6-C7-C8-C9 -117°	0.046
5	C1-C2-C4-C5 180°; C4-C5-O6-C7 -2°; C5-O6-C7-C8 -73°; O6-C7-C8-C9 134°	0.062

**C=C(C)/C=C\OCC(=C)Cl**

conformer	shape	ΔE (eV)
1	C1-C2-C4-C5 -178°; C4-C5-O6-C7 167°; C5-O6-C7-C8 -79°; O6-C7-C8-C9 -2°	0.000
2	C1-C2-C4-C5 8°; C4-C5-O6-C7 162°; C5-O6-C7-C8 -82°; O6-C7-C8-C9 -2°	0.034
3	C1-C2-C4-C5 179°; C4-C5-O6-C7 170°; C5-O6-C7-C8 175°; O6-C7-C8-C9 1°	0.036
4	C1-C2-C4-C5 -179°; C4-C5-O6-C7 -158°; C5-O6-C7-C8 68°; O6-C7-C8-C9 -123°	0.043
5	C1-C2-C4-C5 179°; C4-C5-O6-C7 -161°; C5-O6-C7-C8 177°; O6-C7-C8-C9 119°	0.085